# Geometry and vibrations of O=C(Cl)Cc1ccc(Cl)cc1, C8H6Cl2O (calculated, isolated molecules, Å, at the energy minimum)

Harmonic vibrations (cm^-1): 25, 38, 59, 136, 225, 295, 338, 376, 402, 414, 455, 503, 568, 642, 643, 694, 749, 824, 841, 859, 952, 964, 983, 1036, 1045, 1121, 1125, 1199, 1209, 1225, 1309, 1318, 1341, 1441, 1477, 1532, 1624, 1647, 1842, 3075, 3139, 3181, 3188, 3214, 3215
Zero-point energy: 75.0 kcal/mol
Entropy at 298.15 K (vibrations below 60 cm^-1 counted as 60): 424.6 J/(mol K)
Rotational constants (GHz): 2.014, 0.375, 0.351

17
O=C(Cl)Cc1ccc(Cl)cc1 C8H6Cl2O
O -0.531 2.845 -1.972
C 0.423 0.222 -0.149
C -0.094 1.746 -2.031
H 1.006 -1.566 -1.181
C 1.003 1.162 -1.175
H 1.705 0.637 -1.819
C -0.698 -1.488 1.730
H -1.304 0.278 2.781
Cl -0.756 0.562 -3.192
H -0.309 1.805 1.105
C 0.506 -1.158 -0.313
Cl -1.390 -2.554 2.904
C -0.234 0.734 0.969
H 1.504 2.001 -0.696
C -0.796 -0.115 1.913
C -0.051 -2.020 0.624
H 0.016 -3.091 0.502